# Bonds broken and formed (computed, isolated molecules, 298.15 K, bond dissociation enthalpies in kcal/mol, from a machine-learned potential, ±0.5 kcal/mol)

C#CCCC=N + CCl → CC#CCCC=N + Cl
Broken: C-H in C#CCCC=N 132.2, C-Cl in CCl 83.6
Formed: C-C in CC#CCCC=N 125.0, H-Cl in Cl 103.0
ΔH = 215.8 - 228.0 = -12.2 kcal/mol

COC1CCC1C + OO → CC1CCC1O + COO
Broken: C-O in COC1CCC1C 89.7, O-O in OO 50.1
Formed: C-O in CC1CCC1O 98.3, O-O in COO 44.1
ΔH = 139.8 - 142.4 = -2.6 kcal/mol

c1ncc2ccoc2n1 + ClCl → Clc1ncnc2occc12 + Cl
Broken: C-H in c1ncc2ccoc2n1 107.1, Cl-Cl in ClCl 57.8
Formed: C-Cl in Clc1ncnc2occc12 93.0, H-Cl in Cl 103.0
ΔH = 164.9 - 196.0 = -31.1 kcal/mol

CSc1nc(O)cs1 + Cl → CSc1nc(Cl)cs1 + O
Broken: C-O in CSc1nc(O)cs1 114.9, Cl-H in Cl 103.0
Formed: C-Cl in CSc1nc(Cl)cs1 96.9, O-H in O 118.6
ΔH = 217.9 - 215.5 = 2.4 kcal/mol

C=C(C)CN + ClCl → C=C(C)CCl + NCl
Broken: C-N in C=C(C)CN 72.7, Cl-Cl in ClCl 57.8
Formed: C-Cl in C=C(C)CCl 71.3, N-Cl in NCl 61.3
ΔH = 130.5 - 132.6 = -2.1 kcal/mol

C=CC1CCCCC1S + OO → O + C=CC1CCCC(O)C1S
Broken: H-C in C=CC1CCCCC1S 99.7, O-O in OO 50.1
Formed: H-O in O 118.6, C-O in C=CC1CCCC(O)C1S 97.6
ΔH = 149.8 - 216.2 = -66.4 kcal/mol